Geometry, calculated (isolated molecules, Å, at the energy minimum):

19
C4H8BNO5
B 1.572 -0.287 -1.303
O -1.086 -0.315 2.840
N 0.002 -0.625 0.712
H 0.964 0.430 -2.974
H 0.672 0.684 2.278
O -0.971 0.616 -2.522
H 3.288 -1.170 -1.113
C -0.944 0.035 -1.462
H -1.603 -1.111 -0.188
C -0.208 0.200 1.863
C -1.516 0.815 2.069
H 0.362 1.199 -0.313
H -2.309 0.606 1.363
O 2.515 -0.954 -0.586
H -1.590 1.743 2.619
O 1.760 0.022 -2.601
H 0.768 -1.263 0.884
O -1.924 -0.755 -1.045
C 0.246 0.129 -0.519

Structure: O=C(O)[C@@H](N[C@H]1CO1)B(O)O

22
C9H10O3
C 0.257 0.350 1.288
H -0.335 -0.370 -1.985
O 0.664 1.945 -1.861
H -2.332 -0.347 -0.775
C 0.360 -0.294 -1.148
H -2.388 0.693 3.378
O 2.511 0.783 -1.369
H 1.798 -1.549 -0.153
C -1.838 0.499 2.469
C -1.804 -0.087 0.133
C -0.450 0.597 2.458
C -2.514 0.157 1.304
H -3.592 0.083 1.304
O 1.858 -1.915 -2.194
C -0.415 0.007 0.114
H 0.429 -2.413 -0.859
H 2.586 -1.288 -2.243
H 1.337 0.432 1.285
H 1.340 2.616 -2.021
C 1.138 -1.603 -1.022
C 1.309 0.838 -1.462
H 0.081 0.866 3.360

Structure: O=C(O)[C@@H](CO)c1ccccc1

19
C5H10BNO2
H -0.667 -0.277 -2.323
H -1.716 0.497 0.025
H -2.726 1.538 2.193
O 1.831 0.773 -2.245
C -0.756 0.450 0.550
O -0.735 -0.828 2.569
C -1.812 1.288 2.733
H 2.344 -2.287 -2.893
H -0.328 1.451 0.457
H -0.274 -1.586 0.123
C 0.156 -0.595 -0.077
H -1.202 2.191 2.766
H 1.124 -0.594 0.425
B 0.281 -0.475 -1.629
H 3.398 -0.954 -3.245
C 1.661 -0.454 -2.321
H -2.051 0.970 3.742
C -1.063 0.197 2.011
N 2.537 -1.305 -2.862

Structure: CC(=O)CCBC(N)=O

25
C7H14N2O2
H -0.787 -0.118 1.182
H 0.857 1.495 0.246
N -0.609 0.224 -1.661
H -3.510 0.594 -1.657
O 2.522 -1.282 -1.272
H -0.813 -0.276 -2.511
H 0.360 -2.250 0.530
H 0.338 1.518 2.630
C 0.639 -0.103 -1.112
H 1.665 -1.881 1.652
H 0.087 0.009 3.513
O -1.355 1.915 -0.309
H -3.127 2.249 -2.127
C 0.616 0.465 2.676
H 1.686 0.403 2.883
C 0.601 -1.731 1.458
C 0.281 -0.245 1.373
H 2.896 -1.850 -1.948
H 2.114 0.247 0.340
C 1.047 0.425 0.223
H 0.040 -2.200 2.267
C -2.755 1.230 -2.117
C -1.507 1.186 -1.267
N 1.299 -0.913 -1.856
H -2.586 0.888 -3.136

Structure: CC(=O)N/C(CC(C)C)=N/O

26
C8H10F3NO4
O 0.556 1.145 -0.179
O -2.198 -0.806 3.520
C 1.304 1.289 -1.391
C -2.547 -3.058 2.781
H -1.568 0.699 1.231
H 3.172 1.987 -0.487
N -1.336 -1.370 1.522
F -0.198 3.969 -2.981
H -1.169 -2.065 0.815
H -2.243 -3.699 1.957
C 3.494 0.183 -1.548
H 0.981 0.532 -2.101
C -0.028 2.695 -2.697
C 2.759 1.196 -1.100
H -2.193 -3.478 3.718
F -1.153 2.218 -2.163
O 1.027 2.591 -1.863
C -2.021 -1.651 2.659
C 0.011 -0.064 0.037
H 4.546 0.110 -1.319
H -3.633 -3.018 2.823
C -0.788 -0.061 1.310
H -0.146 0.241 2.138
H 3.055 -0.600 -2.152
O 0.144 -1.014 -0.692
F 0.170 2.027 -3.836

Structure: C=C[C@@H](OC(=O)CNC(C)=O)OC(F)(F)F

15
C5H3FN2O4
C -0.500 0.648 0.108
C 0.419 -0.383 0.638
C 1.797 -2.292 -0.132
H 1.755 -1.814 1.696
H 0.602 -1.062 -1.277
H -2.346 3.133 0.657
N -0.858 0.798 -1.132
C -1.692 1.871 -1.084
O -1.029 1.532 0.962
O 2.181 -2.482 1.118
N 0.900 -1.213 -0.325
O 2.150 -2.950 -1.065
F -2.263 2.331 -2.171
O 0.695 -0.451 1.824
C -1.811 2.335 0.183

Structure: O=C(O)NC(=O)c1nc(F)co1